**Binding of pairs of molecules, calculated (isolated molecules, best geometry found, against the relaxed molecules far apart, from a machine-learned potential, ±0.1 kcal/mol)**

pair	interaction energy (kcal/mol)	closest contact
CCCl with C=O	-3.8	H···O 2.52 Å
[C-]#[N+]CC(=C)C with Fc1ccccc1	-5.4	H···C 2.84 Å
C=C/C=C/C[SiH3] with c1ccccc1	-4.3	H···H 2.80 Å
C#CCCC=S with Fc1ccccc1	-4.5	H···C 2.79 Å
[C-]#N with C1=CCC=C1	-7.3	N···H 2.48 Å
FN1CC1 with CCO	-6.1	N···H 2.04 Å
Fc1cc[nH]n1 with CS	-6.7	H···S 2.45 Å
Sn1cccc1 with O	-5.9	H···O 2.41 Å